Bonds broken and formed (computed, gas phase, 298.15 K, bond dissociation enthalpies in kJ/mol, machine-learned potential, ±2 kJ/mol)

CCc1cc2cccc(Cl)c2[nH]1 + hydrogen peroxide (OO) -> OCc1cc2cccc(Cl)c2[nH]1 + methanol (CO); broken C-C in CCc1cc2cccc(Cl)c2[nH]1 313.5, O-O in hydrogen peroxide (OO) 209.5; formed C-O in OCc1cc2cccc(Cl)c2[nH]1 331.2, C-O in methanol (CO) 384.1; ΔH 523.0 - 715.3 = -192.3 kJ/mol

CCc1cc2cccc(F)c2[nH]1 + hydrogen chloride (Cl) -> Fc1cccc2cc(CCCl)[nH]c12 + hydrogen ([H][H]); broken C-H in CCc1cc2cccc(F)c2[nH]1 423.9, Cl-H in hydrogen chloride (Cl) 431.1; formed C-Cl in Fc1cccc2cc(CCCl)[nH]c12 356.3, H-H in hydrogen ([H][H]) 435.4; ΔH 855.0 - 791.7 = 63.3 kJ/mol